## Calculated enthalpies of homolysis (gas phase, 298.15 K, ±0.4 kcal/mol)

### CN(C)CNC[N+](=O)[O-]

bond	radicals formed	enthalpy of homolysis (kcal/mol)
C-N	[CH2]NCN(C)C + O=[N+][O-]	59.0
C-N	C[N]C + [CH2]NC[N+](=O)[O-]	77.6
C-N	[CH3] (methyl radical) + C[N]CNC[N+](=O)[O-]	80.2
C-N	[CH2]N(C)C + [NH]C[N+](=O)[O-]	81.0
C-H	CN(C)CN[CH][N+](=O)[O-] + [H] (hydrogen atom)	83.9
C-N	CN(C)C[NH] + [CH2][N+](=O)[O-]	88.7
C-H	CN(C)[CH]NC[N+](=O)[O-] + [H] (hydrogen atom)	92.9
C-H	[CH2]N(C)CNC[N+](=O)[O-] + [H] (hydrogen atom)	93.0
N-H	CN(C)C[N]C[N+](=O)[O-] + [H] (hydrogen atom)	102.4

### COC(Cl)Cl

bond	radicals formed	enthalpy of homolysis (kcal/mol)
C-Cl	CO[CH]Cl + [Cl] (chlorine atom)	79.7
C-O	C[O] (methoxy radical) + Cl[CH]Cl	86.8
C-O	[CH3] (methyl radical) + [O]C(Cl)Cl	88.9
C-H	CO[C](Cl)Cl + [H] (hydrogen atom)	96.2
C-H	[CH2]OC(Cl)Cl + [H] (hydrogen atom)	99.8

### NS(=O)(=O)C1CCNC1

bond	radicals formed	enthalpy of homolysis (kcal/mol)
C-S	N[S](=O)=O + [CH]1CCNC1	73.7
N-S	[NH2] (amino radical) + O=[S](=O)C1CCNC1	77.2
C-H	NS(=O)(=O)C1[CH]NCC1 + [H] (hydrogen atom)	89.0
C-H	NS(=O)(=O)C1C[CH]NC1 + [H] (hydrogen atom)	91.8
N-H	NS(=O)(=O)C1CC[N]C1 + [H] (hydrogen atom)	92.7
C-H	NS(=O)(=O)[C]1CCNC1 + [H] (hydrogen atom)	97.4
C-H	NS(=O)(=O)C1[CH]CNC1 + [H] (hydrogen atom)	98.2
N-H	[NH]S(=O)(=O)C1CCNC1 + [H] (hydrogen atom)	105.7

### CN(C)C[N+](=O)[O-]

bond	radicals formed	enthalpy of homolysis (kcal/mol)
C-N	[CH2]N(C)C + O=[N+][O-]	55.7
C-N	C[N]C + [CH2][N+](=O)[O-]	82.7
C-N	[CH3] (methyl radical) + C[N]C[N+](=O)[O-]	83.7
C-H	CN(C)[CH][N+](=O)[O-] + [H] (hydrogen atom)	87.7
C-H	[CH2]N(C)C[N+](=O)[O-] + [H] (hydrogen atom)	93.6

### CC(O)CC1CC1

bond	radicals formed	enthalpy of homolysis (kcal/mol)
C-C	C[CH]O + [CH2]C1CC1	84.3
C-C	[CH3] (methyl radical) + O[CH]CC1CC1	87.1
C-H	C[C](O)CC1CC1 + [H] (hydrogen atom)	93.6
C-O	C[CH]CC1CC1 + [OH] (hydroxyl radical)	96.4
C-H	CC(O)[CH]C1CC1 + [H] (hydrogen atom)	98.1
C-C	[CH2]C(C)O + [CH]1CC1	99.7
C-H	[CH2]C(O)CC1CC1 + [H] (hydrogen atom)	102.8
C-H	CC(O)C[C]1CC1 + [H] (hydrogen atom)	106.1
O-H	CC([O])CC1CC1 + [H] (hydrogen atom)	106.8
C-H	CC(O)CC1[CH]C1 + [H] (hydrogen atom)	109.0

### OB(O)C=CC[SiH3]

bond	radicals formed	enthalpy of homolysis (kcal/mol)
C-Si	[CH2]C=CB(O)O + [SiH3]	71.2
C-H	OB(O)C=C[CH][SiH3] + [H] (hydrogen atom)	85.7
Si-H	OB(O)C=CC[SiH2] + [H] (hydrogen atom)	92.0
C-C	[CH]=CB(O)O + [CH2][SiH3]	97.4
C-H	OB(O)[C]=CC[SiH3] + [H] (hydrogen atom)	105.0
C-H	OB(O)C=[C]C[SiH3] + [H] (hydrogen atom)	105.3
O-H	[O]B(O)C=CC[SiH3] + [H] (hydrogen atom)	114.9
C-B	O[B]O + [CH]=CC[SiH3]	116.9
B-O	[OH] (hydroxyl radical) + O[B]C=CC[SiH3]	147.5